Geometry and vibrations (computed, gas phase, Å, at the energy minimum):

**COc1cnc2cn(/C(=C/c3nnns3)C(C)C)cc2c1, C14H15N5OS**

Frequencies (harmonic, cm-1): 27, 32, 42, 54, 88, 91, 120, 146, 152, 185, 201, 212, 221, 237, 253, 257, 273, 301, 352, 379, 397, 416, 443, 449, 524, 548, 589, 595, 616, 617, 641, 658, 668, 677, 681, 719, 742, 749, 787, 789, 853, 854, 882, 901, 936, 938, 939, 957, 980, 988, 1038, 1070, 1074, 1120, 1142, 1149, 1184, 1193, 1203, 1218, 1233, 1243, 1265, 1268, 1335, 1342, 1352, 1366, 1384, 1405, 1416, 1422, 1432, 1453, 1470, 1477, 1486, 1491, 1499, 1504, 1511, 1516, 1516, 1579, 1596, 1668, 1674, 3020, 3044, 3046, 3086, 3087, 3119, 3122, 3131, 3133, 3163, 3167, 3186, 3212, 3270, 3300
Zero-point energy: 733 kJ/mol
Entropy at 298.15 K (vibrations below 60 cm^-1 counted as 60): 594.5 J/(mol K)
Rotational constants (GHz): 0.638, 0.121, 0.106

36
COc1cnc2cn(/C(=C/c3nnns3)C(C)C)cc2c1 C14H15N5OS
N 0.2026 -0.1329 0.2960
H -3.3096 2.5928 -4.1494
N 5.5960 -0.6982 2.2198
H 1.2496 -3.9493 0.2060
C 3.7631 0.2143 1.3868
H 2.1047 1.4237 0.7443
H 2.7297 -2.1933 0.9374
H 1.1381 -2.6316 -0.9609
C -1.9784 0.1811 0.0724
C 0.9219 -2.9201 0.0675
C -4.0108 0.8761 -0.6092
H 0.9054 1.1128 -1.2925
H -1.6144 2.3585 -2.5818
N 6.0855 0.4575 1.9726
H 1.9181 -1.7816 3.2026
C 1.4580 -0.5574 0.7950
C -2.0795 1.7544 -1.8177
C 1.6607 -2.0281 1.0619
C -3.8635 3.1812 -3.4154
H 1.6048 -3.4382 2.6866
H -3.2149 3.9624 -3.0147
C -1.3039 0.9729 -0.9158
S 4.9238 1.4627 1.3027
N 4.2926 -0.8745 1.9105
O -4.3615 2.3575 -2.3798
C 1.3412 -2.3955 2.5138
H -4.7293 3.6322 -3.8871
H 0.2827 -2.2779 2.7419
H -0.1568 -2.8878 0.2056
H -1.1180 -1.1566 1.6407
C 0.0496 0.7641 -0.7438
C -3.4321 1.6943 -1.6457
N -3.3374 0.1402 0.2260
C 2.3929 0.4022 0.9513
C -1.0195 -0.4976 0.8000
H -5.0913 0.8797 -0.5277

**COc1cnc2nnc(NO)nc2c1CCO, C9H11N5O3**

Frequencies (harmonic, cm-1): 40, 46, 72, 110, 116, 137, 153, 182, 211, 228, 255, 270, 305, 337, 361, 369, 414, 456, 475, 497, 505, 584, 594, 606, 618, 656, 696, 717, 734, 769, 845, 854, 875, 899, 925, 977, 1036, 1066, 1074, 1095, 1106, 1132, 1166, 1180, 1214, 1240, 1258, 1289, 1318, 1341, 1358, 1368, 1389, 1414, 1433, 1463, 1468, 1477, 1489, 1509, 1512, 1517, 1521, 1534, 1595, 1602, 1644, 2995, 3035, 3058, 3091, 3111, 3127, 3168, 3198, 3575, 3684, 3810
Zero-point energy: 566 kJ/mol
Entropy at 298.15 K (vibrations below 60 cm^-1 counted as 60): 515.1 J/(mol K)
Rotational constants (GHz): 0.752, 0.368, 0.253

28
COc1cnc2nnc(NO)nc2c1CCO C9H11N5O3
O 0.5221 1.3961 2.6732
O 1.3690 4.0676 0.7900
H 0.1302 -0.3828 3.5080
N -0.9650 -0.4895 -2.5662
N 1.4304 3.8331 -0.5916
C -0.3322 0.5579 -1.9949
C 0.0938 -0.6478 0.0889
C 0.6842 -0.7534 1.4665
H -1.3938 -4.7161 0.3604
H -2.4307 -3.6574 -0.6172
H -1.5949 -2.4016 -2.2990
H 0.6341 1.7611 1.7846
N 0.7777 1.6398 -0.1754
H 0.6467 -1.7983 1.7652
H 2.2647 3.9038 1.0978
O -0.7040 -2.8405 0.2041
N 0.3394 2.7257 -2.2723
C -1.4012 -3.9296 -0.3854
C -1.0808 -1.5716 -1.8356
C 0.8110 2.6635 -0.9841
C -0.0107 0.0979 2.5413
H -1.0879 0.1298 2.3425
H -0.8981 -4.2786 -1.2871
C 0.1891 0.5283 -0.6870
H 1.7328 -0.4525 1.4352
N -0.2278 1.6778 -2.7660
H 1.0739 4.6392 -1.0850
C -0.5721 -1.7019 -0.5109

**COc1cnc2scnc2c1N(C)c1ccccc1, C14H13N3OS**

Frequencies (harmonic, cm-1): 30, 52, 74, 91, 99, 127, 157, 176, 190, 219, 229, 261, 286, 314, 341, 359, 401, 420, 459, 469, 518, 521, 555, 566, 620, 624, 636, 672, 693, 704, 756, 762, 787, 797, 831, 852, 869, 894, 938, 960, 977, 994, 999, 1011, 1052, 1082, 1108, 1131, 1148, 1166, 1175, 1180, 1211, 1215, 1248, 1280, 1286, 1316, 1333, 1344, 1365, 1378, 1393, 1469, 1478, 1483, 1489, 1492, 1496, 1511, 1519, 1531, 1542, 1589, 1604, 1629, 1654, 3014, 3034, 3086, 3118, 3146, 3169, 3182, 3186, 3189, 3207, 3213, 3218, 3220
Zero-point energy: 653 kJ/mol
Entropy at 298.15 K (vibrations below 60 cm^-1 counted as 60): 535.6 J/(mol K)
Rotational constants (GHz): 0.682, 0.240, 0.213

32
COc1cnc2scnc2c1N(C)c1ccccc1 C14H13N3OS
H -1.4206 0.1268 2.3322
C 1.4170 -0.7581 -1.0436
O -1.1350 0.5481 -1.9960
H 0.8655 3.2789 3.9888
H -1.6541 -1.4970 1.6717
H -2.6046 -0.7069 -2.5774
C 0.5636 -1.1894 -0.0185
H -0.1971 -1.1091 2.6163
H 1.3345 -4.4947 -0.0983
C -0.3839 1.0355 0.2714
C 2.1934 -3.0207 -1.3986
C -0.2146 3.4135 0.6914
H 1.4632 0.2884 -1.3049
N -0.2516 -0.2939 0.6728
H 2.8630 -1.3086 -2.5084
C -0.8558 2.7804 -1.3539
H -1.1682 3.0287 -2.3598
C -0.0981 2.0968 1.1548
C -0.8035 1.4186 -1.0068
C 1.3618 -3.4495 -0.3738
H 2.8181 -3.7228 -1.9309
C 0.5265 3.1362 2.9737
S 0.2254 4.5090 1.9647
H -2.7640 -0.1354 -0.9013
C -0.9136 -0.7235 1.8911
C 0.5517 -2.5513 0.3124
C 2.2143 -1.6674 -1.7215
C -2.0647 -0.4836 -1.6620
N -0.5681 3.7851 -0.5371
H -0.0823 -2.9170 1.1050
N 0.3337 1.9611 2.4596
H -1.5519 -1.3783 -1.3132